Calculated isomers (isolated molecules, 298.15 K, from a machine-learned potential, ±0.2 kcal/mol)

C14H16FN

isomer: enthalpy above the lowest of these (kcal/mol)
C=CC[C@@H](C=C)N/C=C/c1ccc(F)cc1: 0.1
C=CC[C@@H](C=C)N/C=C\c1ccc(F)cc1: 0.0

C12H16O

CC[C@@H]1CO[C@H](c2ccccc2)C1: 0.0
CC[C@@H]1CO[C@@H](c2ccccc2)C1: 0.0